Conformers (computed, isolated molecules, atoms numbered as in the SMILES, hydrogens last, ±0.4 kJ/mol)

C=Cc1ccc(C2CC2)cn1:

| conformer | shape | relative energy (kJ/mol) |
| --- | --- | --- |
| 1 | C1-C2-C3-C4 180°; C5-C6-C7-C8 35° | 0.00 |
| 2 | C1-C2-C3-C4 -180°; C5-C6-C7-C8 145° | 1.49 |
| 3 | C1-C2-C3-C4 -180°; C5-C6-C7-C8 -125° | 4.11 |
| 4 | C1-C2-C3-C4 -1°; C5-C6-C7-C8 143° | 4.12 |

CS[C@H]1C[C@H](NC(C)=O)N(C(C)C)C1:

| conformer | shape | relative energy (kJ/mol) |
| --- | --- | --- |
| 1 | C1-S2-C3-C4 68°; C4-C5-N6-C7 81°; C5-N6-C7-C8 176°; C5-N10-C11-C12 179° | 0.00 |
| 2 | C1-S2-C3-C4 177°; C4-C5-N6-C7 80°; C5-N6-C7-C8 178°; C5-N10-C11-C12 -60° | 0.32 |
| 3 | C1-S2-C3-C4 178°; C4-C5-N6-C7 82°; C5-N6-C7-C8 176°; C5-N10-C11-C12 -63° | 3.94 |
| 4 | C1-S2-C3-C4 67°; C4-C5-N6-C7 80°; C5-N6-C7-C8 178°; C5-N10-C11-C12 -163° | 4.02 |
| 5 | C1-S2-C3-C4 177°; C4-C5-N6-C7 83°; C5-N6-C7-C8 177°; C5-N10-C11-C12 -162° | 4.07 |

C[S@](=O)/C(O)=C/C(=O)CCO:

| conformer | shape | relative energy (kJ/mol) |
| --- | --- | --- |
| 1 | C1-S2-C4-O5 -64°; S2-C4-O5-H15 -177°; C4-C6-C7-O8 -1°; C6-C7-C9-C10 175°; C7-C9-C10-O11 65°; hydrogen bond O5-H···O8 1.67 Å; hydrogen bond O11-H···O8 2.17 Å | 0.00 |
| 2 | C1-S2-C4-O5 -65°; S2-C4-O5-H15 -177°; C4-C6-C7-O8 -1°; C6-C7-C9-C10 -173°; C7-C9-C10-O11 -65°; hydrogen bond O5-H···O8 1.67 Å; hydrogen bond O11-H···O8 2.17 Å | 0.23 |
| 3 | C1-S2-C4-O5 -65°; S2-C4-O5-H15 -177°; C4-C6-C7-O8 0°; C6-C7-C9-C10 -177°; C7-C9-C10-O11 -180°; hydrogen bond O5-H···O8 1.66 Å | 9.76 |
| 4 | C1-S2-C4-O5 -65°; S2-C4-O5-H15 -177°; C4-C6-C7-O8 -2°; C6-C7-C9-C10 -66°; C7-C9-C10-O11 -54°; hydrogen bond O5-H···O8 1.66 Å | 11.02 |
| 5 | C1-S2-C4-O5 -64°; S2-C4-O5-H15 -177°; C4-C6-C7-O8 -2°; C6-C7-C9-C10 -53°; C7-C9-C10-O11 -59°; hydrogen bond O5-H···O8 1.65 Å | 11.84 |